# Reaction enthalpies from bond strengths, computed (gas phase, 298.15 K, bond dissociation enthalpies in kcal/mol, ±0.5 kcal/mol)

C=CC(C)CCBr + hydrogen bromide, Br -> C=CC(C)Br + bromoethane, CCBr; broken C-C in C=CC(C)CCBr 72.5, Br-H in hydrogen bromide, Br 87.2; formed C-Br in C=CC(C)Br 56.4, C-H in bromoethane, CCBr 99.6; ΔH 159.7 - 156.0 = 3.7 kcal/mol